Vibrations (calculated, isolated molecules, harmonic)

CP(C)/C=C/OCc1ccc(C#N)cc1, C12H14NOP

Vibrational wavenumbers, cm⁻¹: 22, 26, 38, 76, 94, 128, 142, 192, 200, 210, 233, 252, 275, 306, 325, 347, 378, 406, 429, 492, 547, 552, 589, 652, 691, 708, 723, 735, 799, 828, 833, 844, 851, 859, 889, 937, 967, 974, 982, 991, 995, 1039, 1051, 1130, 1176, 1196, 1219, 1230, 1261, 1300, 1314, 1318, 1329, 1338, 1363, 1398, 1445, 1466, 1467, 1476, 1481, 1496, 1548, 1615, 1655, 1663, 2280, 3023, 3025, 3036, 3102, 3110, 3111, 3128, 3130, 3144, 3178, 3196, 3200, 3210, 3214
Zero-point energy: 607.6 kJ/mol
Entropy at 298.15 K (vibrations below 60 cm^-1 counted as 60): 528.6 J/(mol K)
Rotational constants (GHz): 0.790, 0.282, 0.236

CP(C)/C=C\OCc1ccc(C#N)cc1, C12H14NOP

Vibrational wavenumbers, cm⁻¹: 23, 32, 42, 57, 96, 104, 146, 189, 202, 208, 215, 242, 250, 272, 330, 373, 407, 426, 465, 520, 550, 559, 639, 655, 693, 705, 727, 730, 744, 751, 830, 832, 842, 867, 895, 924, 928, 970, 972, 988, 1005, 1039, 1057, 1128, 1141, 1197, 1214, 1223, 1236, 1305, 1312, 1321, 1329, 1340, 1376, 1402, 1445, 1466, 1470, 1478, 1483, 1495, 1548, 1614, 1661, 1665, 2281, 3019, 3029, 3032, 3100, 3117, 3119, 3128, 3137, 3138, 3176, 3179, 3188, 3209, 3210
Zero-point energy: 606.6 kJ/mol
Entropy at 298.15 K (vibrations below 60 cm^-1 counted as 60): 532.7 J/(mol K)
Rotational constants (GHz): 1.048, 0.241, 0.208

NC(=O)c1ccco1, C5H5NO2

Vibrational wavenumbers, cm⁻¹: 79, 140, 184, 197, 406, 498, 548, 605, 637, 667, 759, 770, 854, 899, 901, 938, 1024, 1092, 1103, 1160, 1209, 1260, 1383, 1422, 1532, 1613, 1648, 1760, 3265, 3281, 3293, 3616, 3758
Zero-point energy: 254.2 kJ/mol
Entropy at 298.15 K (vibrations below 60 cm^-1 counted as 60): 350.6 J/(mol K)
Rotational constants (GHz): 5.144, 1.658, 1.254

O=[N+]([O-])c1ncncc1O[C@H]1CO[C@H]2CCCC[C@H]21, C12H15N3O4

Vibrational wavenumbers, cm⁻¹: 18, 25, 30, 46, 99, 122, 143, 170, 172, 197, 252, 296, 306, 339, 358, 382, 392, 436, 470, 492, 571, 619, 628, 633, 688, 690, 733, 757, 787, 801, 824, 833, 871, 878, 894, 908, 916, 929, 975, 978, 995, 1020, 1057, 1070, 1076, 1109, 1115, 1135, 1153, 1162, 1172, 1194, 1220, 1225, 1244, 1267, 1281, 1285, 1306, 1332, 1340, 1349, 1355, 1371, 1379, 1389, 1397, 1405, 1412, 1417, 1426, 1444, 1478, 1485, 1489, 1496, 1505, 1522, 1596, 1613, 1638, 2959, 3015, 3034, 3036, 3043, 3045, 3049, 3061, 3084, 3088, 3090, 3097, 3114, 3204, 3216
Zero-point energy: 722.0 kJ/mol
Entropy at 298.15 K (vibrations below 60 cm^-1 counted as 60): 533.2 J/(mol K)
Rotational constants (GHz): 0.703, 0.238, 0.222

O=[N+]([O-])c1ncncc1O[C@H]1CO[C@H]2CCCC[C@@H]21, C12H15N3O4

Vibrational wavenumbers, cm⁻¹: 22, 30, 39, 51, 94, 123, 133, 173, 191, 205, 238, 306, 326, 344, 364, 386, 402, 448, 479, 490, 506, 555, 605, 632, 633, 691, 695, 752, 802, 813, 831, 852, 862, 878, 892, 916, 920, 952, 967, 976, 1030, 1039, 1064, 1079, 1083, 1116, 1127, 1150, 1157, 1164, 1171, 1194, 1224, 1234, 1254, 1269, 1279, 1283, 1300, 1313, 1338, 1341, 1349, 1366, 1376, 1383, 1389, 1392, 1415, 1434, 1434, 1445, 1489, 1493, 1494, 1501, 1505, 1511, 1595, 1613, 1639, 2932, 3006, 3020, 3024, 3031, 3033, 3044, 3046, 3086, 3088, 3091, 3102, 3107, 3193, 3216
Zero-point energy: 721.5 kJ/mol
Entropy at 298.15 K (vibrations below 60 cm^-1 counted as 60): 534.4 J/(mol K)
Rotational constants (GHz): 0.738, 0.214, 0.185

O=C(O[C@H]1CSCO1)[C@H]1CCC[C@H]2CNCC[C@@H]2S1, C13H21NO3S2

Vibrational wavenumbers, cm⁻¹: 13, 40, 48, 70, 96, 105, 107, 138, 164, 178, 207, 245, 258, 283, 287, 320, 341, 355, 373, 417, 421, 470, 490, 506, 535, 566, 576, 630, 677, 716, 744, 745, 777, 802, 807, 822, 829, 869, 894, 901, 928, 935, 957, 966, 977, 994, 1002, 1013, 1016, 1025, 1054, 1070, 1097, 1127, 1134, 1154, 1160, 1162, 1164, 1187, 1200, 1209, 1226, 1235, 1244, 1262, 1271, 1283, 1289, 1316, 1323, 1326, 1340, 1350, 1365, 1367, 1379, 1382, 1386, 1393, 1401, 1403, 1416, 1481, 1486, 1487, 1490, 1498, 1500, 1501, 1510, 1517, 1790, 3002, 3011, 3019, 3021, 3030, 3031, 3038, 3039, 3053, 3055, 3068, 3073, 3076, 3077, 3089, 3093, 3100, 3142, 3154, 3155, 3504
Zero-point energy: 893.6 kJ/mol
Entropy at 298.15 K (vibrations below 60 cm^-1 counted as 60): 571.2 J/(mol K)
Rotational constants (GHz): 0.675, 0.175, 0.160